# Enthalpies of isomers (calculated, gas phase, 298.15 K, ±0.011 eV)

## C7H10F2O2S

isomer,ΔH relative to the lowest isomer listed (eV)
O=C(O)[C@@H]1SCCC[C@H]1C(F)F,0.058
O=C(O)[C@@H]1SCCC[C@@H]1C(F)F,0.000

## C13H17N3OS

isomer,ΔH relative to the lowest isomer listed (eV)
O=C(N[C@@H]1C[C@@H]2CSC[C@@H]3CC[C@@]321)c1cn[nH]c1,0.364
O=C(N[C@@H]1C[C@@H]2CSC[C@@H]3CC[C@]321)c1cn[nH]c1,0.362
O=C(N[C@@H]1C[C@@H]2CSC[C@H]3CC[C@]321)c1cn[nH]c1,0.000

## C10H15F4NO

isomer,ΔH relative to the lowest isomer listed (eV)
N[C@@H](C(F)F)[C@@H]1CC[C@@H]2[C@@H]1OC[C@@H]2C(F)F,0.549
N[C@@H](C(F)F)[C@@H]1CC[C@H]2[C@H]1OC[C@@H]2C(F)F,0.422
N[C@@H](C(F)F)[C@@H]1CC[C@H]2[C@@H]1OC[C@H]2C(F)F,0.008
N[C@@H](C(F)F)[C@@H]1CC[C@@H]2[C@H]1OC[C@@H]2C(F)F,0.000